Vibrations, computed (gas phase, harmonic)

COC(=S)CCC#N, C5H7NOS

Frequencies (harmonic, cm-1): 22, 66, 166, 198, 209, 244, 283, 359, 395, 519, 561, 592, 694, 832, 924, 992, 1004, 1088, 1180, 1183, 1214, 1244, 1259, 1322, 1374, 1394, 1469, 1470, 1487, 1491, 1501, 2300, 3054, 3062, 3076, 3110, 3129, 3146, 3183
Zero-point energy: 3.149 eV
Entropy at 298.15 K (vibrations below 60 cm^-1 counted as 60): 389.9 J/(mol K)
Rotational constants (GHz): 2.793, 1.047, 0.982

CP(C)[C@H]1C=N1, C4H8NP

Frequencies (harmonic, cm-1): 54, 172, 189, 207, 224, 263, 379, 408, 645, 662, 708, 732, 800, 830, 888, 916, 969, 1002, 1046, 1266, 1310, 1317, 1332, 1465, 1470, 1477, 1482, 1692, 3031, 3033, 3117, 3122, 3124, 3127, 3128, 3222
Zero-point energy: 3.026 eV
Entropy at 298.15 K (vibrations below 60 cm^-1 counted as 60): 359.8 J/(mol K)
Rotational constants (GHz): 4.637, 2.318, 2.010

CP(C)[C@H]1C[C@]2(C(F)F)CNC[C@]23OCCCC[C@@H]13, C14H24F2NOP

Frequencies (harmonic, cm-1): 64, 72, 98, 113, 129, 147, 169, 192, 198, 217, 220, 229, 250, 254, 283, 291, 312, 336, 348, 370, 397, 413, 422, 482, 497, 506, 542, 576, 579, 631, 639, 687, 701, 724, 727, 750, 770, 823, 830, 832, 863, 879, 888, 910, 923, 925, 934, 947, 967, 974, 981, 1013, 1032, 1053, 1067, 1082, 1091, 1096, 1109, 1127, 1153, 1158, 1172, 1194, 1198, 1216, 1221, 1236, 1241, 1262, 1274, 1281, 1299, 1314, 1318, 1326, 1330, 1337, 1350, 1360, 1369, 1384, 1388, 1393, 1410, 1429, 1437, 1449, 1464, 1471, 1475, 1486, 1493, 1499, 1502, 1507, 1514, 1516, 1560, 3009, 3021, 3022, 3023, 3024, 3028, 3033, 3051, 3066, 3072, 3072, 3080, 3096, 3098, 3106, 3108, 3109, 3115, 3129, 3134, 3140, 3143, 3148, 3575
Zero-point energy: 10.171 eV
Entropy at 298.15 K (vibrations below 60 cm^-1 counted as 60): 557.6 J/(mol K)
Rotational constants (GHz): 0.471, 0.349, 0.243

COC(=O)CC(=O)OC(=O)C[SiH3], C6H10O5Si

Frequencies (harmonic, cm-1): 17, 30, 36, 73, 93, 107, 136, 150, 168, 178, 244, 293, 361, 372, 421, 523, 534, 549, 575, 613, 640, 726, 758, 789, 846, 884, 931, 937, 962, 964, 970, 999, 1040, 1107, 1173, 1186, 1191, 1216, 1240, 1254, 1281, 1390, 1439, 1451, 1482, 1498, 1508, 1795, 1814, 1839, 2266, 2272, 2285, 3070, 3076, 3094, 3145, 3148, 3154, 3187
Zero-point energy: 4.307 eV
Entropy at 298.15 K (vibrations below 60 cm^-1 counted as 60): 499.8 J/(mol K)
Rotational constants (GHz): 1.312, 0.479, 0.391